Calculated conformers (isolated molecules, atoms numbered as in the SMILES, hydrogens last, ±0.004 eV):

**CC(C)[C@@H]1CCN(C(C)(C)C)C1**

conformer: shape, energy above the lowest (eV)
1: C1-C2-C4-C5 -57°; C6-N7-C8-C9 -59°, 0.000
2: C1-C2-C4-C5 -63°; C6-N7-C8-C9 -62°, 0.026
3: C1-C2-C4-C5 67°; C6-N7-C8-C9 61°, 0.032
4: C1-C2-C4-C5 -175°; C6-N7-C8-C9 61°, 0.057
5: C1-C2-C4-C5 -61°; C6-N7-C8-C9 56°, 0.072

**CC(C)[C@@H]1CCN(CN)C1**

1: C1-C2-C4-C5 -63°; C6-N7-C8-N9 174°; N7-C8-N9-H25 -51°, 0.000
2: C1-C2-C4-C5 -177°; C6-N7-C8-N9 -67°; N7-C8-N9-H25 68°, 0.024
3: C1-C2-C4-C5 -64°; C6-N7-C8-N9 -174°; N7-C8-N9-H25 51°, 0.034
4: C1-C2-C4-C5 -168°; C6-N7-C8-N9 -173°; N7-C8-N9-H25 -67°, 0.041
5: C1-C2-C4-C5 -56°; C6-N7-C8-N9 64°; N7-C8-N9-H25 -58°, 0.054

**CC(C)[C@@H]1CCN(F)C1**

1: C1-C2-C4-C5 -64°, 0.000
2: C1-C2-C4-C5 173°, 0.053
3: C1-C2-C4-C5 60°, 0.056
4: C1-C2-C4-C5 -171°, 0.061
5: C1-C2-C4-C5 -169°, 0.098

**CC(C)[C@@H]1CCN(N(C)C)C1**

1: C1-C2-C4-C5 -62°; C6-N7-N8-C9 -81°, 0.000
2: C1-C2-C4-C5 -64°; C6-N7-N8-C9 83°, 0.007
3: C1-C2-C4-C5 -64°; C6-N7-N8-C9 41°, 0.036
4: C1-C2-C4-C5 -63°; C6-N7-N8-C9 -154°, 0.042
5: C1-C2-C4-C5 67°; C6-N7-N8-C9 -154°, 0.046

**CC(C)[C@@H]1CCN(S(C)(=O)=O)C1**

1: C1-C2-C4-C5 -61°; C6-N7-S8-C9 74°, 0.000
2: C1-C2-C4-C5 -60°; C6-N7-S8-C9 -140°, 0.030
3: C1-C2-C4-C5 -61°; C6-N7-S8-C9 85°, 0.036
4: C1-C2-C4-C5 -55°; C6-N7-S8-C9 -75°, 0.064
5: C1-C2-C4-C5 179°; C6-N7-S8-C9 74°, 0.065

**CC(C)N1CC[C@@H](C(=O)O)C1**

1: C1-C2-N4-C5 179°; C6-C7-C8-O9 -109°; C7-C8-O10-H24 3°; hydrogen bond O10-H···N4 1.84 Å, 0.000
2: C1-C2-N4-C5 -180°; C6-C7-C8-O9 11°; C7-C8-O10-H24 -178°, 0.057
3: C1-C2-N4-C5 179°; C6-C7-C8-O9 -9°; C7-C8-O10-H24 179°, 0.071
4: C1-C2-N4-C5 61°; C6-C7-C8-O9 97°; C7-C8-O10-H24 178°, 0.078
5: C1-C2-N4-C5 180°; C6-C7-C8-O9 119°; C7-C8-O10-H24 180°, 0.079